Enthalpies of isomers, computed (isolated molecules, 298.15 K)

**C10H19NO (±0.5 kcal/mol)**

isomer: relative enthalpy (kcal/mol)
CN(C)[C@@H]1CCC[C@H]2COC[C@H]21: 17.0
OC[C@@]12CCCC[C@@H]1CCNC2: 0.0

**C6H12N2O2 (±0.2 kcal/mol)**

COC[C@@H]1C[C@]1(N)C(N)=O: 1.3
COC[C@@H]1C[C@@]1(N)C(N)=O: 0.0

**C11H20F2O2 (±0.2 kcal/mol)**

CC(C)[C@@]1(CCO)CCOC[C@H]1C(F)F: 1.3
CC(C)[C@@]1(CCO)CCOC[C@@H]1C(F)F: 0.0

**C6H8ClF3O (±0.2 kcal/mol)**

FC(F)(F)[C@@H]1CCC[C@H](Cl)O1: 3.2
FC(F)(F)[C@@H]1CCC[C@@H](Cl)O1: 0.0

**C13H24O3S2 (±0.8 kcal/mol)**

O=S(=O)(C1CCCSCCC1)[C@@H]1CCCOCC1: 4.2
CS[C@@H]1CO[C@@H]2CCCCC[C@@H](S(C)(=O)=O)[C@H]2C1: 0.0

**C7H5ClN2O3 (±0.6 kcal/mol)**

O=[N+]([O-])c1cccc(/C=N/O)c1Cl: 113.1
COC(=O)c1coc(NC#N)c1Cl: 42.3
CC(=O)c1cc(C(=O)O)nc(Cl)n1: 0.0

**C16H23NO5S (±0.3 kcal/mol)**

CS[C@@H](CO)[N@]1C[C@H]1C(=O)[C@@]12CC[C@H]1[C@@H](C=O)CC[C@@H]2C(=O)O: 10.9
CS[C@@H](CO)[N@@]1C[C@H]1C(=O)[C@]12CC[C@@H]1[C@@H](C=O)CC[C@@H]2C(=O)O: 10.7
CS[C@@H](CO)[N@@]1C[C@H]1C(=O)[C@@]12CC[C@H]1[C@H](C=O)CC[C@@H]2C(=O)O: 10.1
CS[C@@H](CO)[N@@]1C[C@H]1C(=O)[C@@]12CC[C@@H]1[C@@H](C=O)CC[C@H]2C(=O)O: 0.0

**C10H14O2 (±0.2 kcal/mol)**

C=C(C)[C@@H]1CC[C@H]([C@@H]2CO2)C1=O: 0.6
C=C(C)[C@@H]1CC[C@@H]([C@@H]2CO2)C1=O: 0.4
C=C(C)[C@@H]1CC[C@@H]([C@H]2CO2)C1=O: 0.2
C=C(C)[C@@H]1CC[C@H]([C@H]2CO2)C1=O: 0.0